## Bond dissociation enthalpy by substituent, computed (isolated molecules, 298.15 K, ±2 kJ/mol)

substituent	molecule	product	bond dissociation enthalpy (kJ/mol)
methoxy	C#Cc1ccc(OC)[nH]1	C#CC1=CC=C(OC)[N]1 + [H]	332.7
fluoro	C#Cc1ccc(F)[nH]1	C#CC1=CC=C(F)[N]1 + [H]	351.5
acetoxy	C#Cc1ccc(OC(C)=O)[nH]1	C#CC1=CC=C(OC(C)=O)[N]1 + [H]	363.8
4-cyanophenyl	C#Cc1ccc(-c2ccc(C#N)cc2)[nH]1	C#CC1=CC=C(c2ccc(C#N)cc2)[N]1 + [H]	366.6
vinyl	C#Cc1ccc(C=C)[nH]1	C#CC1=CC=C(C=C)[N]1 + [H]	368.7
cyclobutyl	C#Cc1ccc(C2CCC2)[nH]1	C#CC1=CC=C(C2CCC2)[N]1 + [H]	374.8
ethyl	C#Cc1ccc(CC)[nH]1	C#CC1=CC=C(CC)[N]1 + [H]	375.9
benzyl	C#Cc1ccc(Cc2ccccc2)[nH]1	C#CC1=CC=C(Cc2ccccc2)[N]1 + [H]	377.3
H	C#Cc1ccc[nH]1	C#CC1=CC=C[N]1 + [H]	389.0
methylsulfonyl	C#Cc1ccc(S(C)(=O)=O)[nH]1	C#CC1=CC=C(S(C)(=O)=O)[N]1 + [H]	397.0
methoxycarbonyl	C#Cc1ccc(C(=O)OC)[nH]1	C#CC1=CC=C(C(=O)OC)[N]1 + [H]	409.5

substituent	molecule	product	bond dissociation enthalpy (kJ/mol)
acetamido	CC(=O)NCSCc1ccc(Cl)cc1	[CH2]NC(C)=O + [S]Cc1ccc(Cl)cc1	297.9
dimethylphosphino	CP(C)CSCc1ccc(Cl)cc1	[CH2]P(C)C + [S]Cc1ccc(Cl)cc1	301.5
cyclopropyl	Clc1ccc(CSCC2CC2)cc1	[S]Cc1ccc(Cl)cc1 + [CH2]C1CC1	306.2
phenoxy	Clc1ccc(CSCOc2ccccc2)cc1	[S]Cc1ccc(Cl)cc1 + [CH2]Oc1ccccc1	311.5
H	CSCc1ccc(Cl)cc1	[CH3] + [S]Cc1ccc(Cl)cc1	314.7
isopropyl	CC(C)CSCc1ccc(Cl)cc1	[CH2]C(C)C + [S]Cc1ccc(Cl)cc1	319.2